# Binding of pairs of molecules (computed, isolated molecules, best geometry found, against the relaxed molecules far apart, from a machine-learned potential, ±0.4 kJ/mol)

pair,energy gained on contact (kJ/mol),closest contact
N=C(N)CC=O with methanol (CO),41,O···H 1.90 Å